# Tautomers (computed, gas phase, 298.15 K, ±1.7 kJ/mol)

tautomer A	tautomer B	ΔH (A to B) (kJ/mol)	ΔG (A to B) (kJ/mol)	B at equilibrium (%)
NC1=C(O)OC(CO)C1	NC1CC(CO)OC1=O	-104	-99	>99
N=C1CC(CO)OC1O	NC1CC(CO)OC1=O	-84	-84	>99
NC1=CC(CO)OC1O	NC1CC(CO)OC1=O	-80	-81	>99
C=C1N=CC(Cl)=CN1	Cc1ncc(Cl)cn1	-107	-108	>99